## Calculated reaction enthalpies from bond strengths (isolated molecules, 298.15 K, bond dissociation enthalpies in kcal/mol, ±0.5 kcal/mol)

CC(C)CC=NCCO + hydrogen fluoride (F) → OCF + CN=CCC(C)C
Broken: C-C in CC(C)CC=NCCO 77.5, F-H in hydrogen fluoride (F) 136.3
Formed: C-F in OCF 116.6, C-H in CN=CCC(C)C 89.4
ΔH = 213.8 - 206.0 = 7.8 kcal/mol

O=[N+]([O-])c1ccc(F)o1 + ammonia (N) → Nc1ccc(F)o1 + O=[NH+][O-]
Broken: C-N in O=[N+]([O-])c1ccc(F)o1 75.8, N-H in ammonia (N) 107.2
Formed: C-N in Nc1ccc(F)o1 111.1, N-H in O=[NH+][O-] 70.4
ΔH = 183.0 - 181.5 = 1.5 kcal/mol

CN(C)CN=CCCN + ammonia (N) → hydrazine (NN) + CCC=NCN(C)C
Broken: N-C in CN(C)CN=CCCN 86.1, N-H in ammonia (N) 107.2
Formed: N-N in hydrazine (NN) 65.4, C-H in CCC=NCN(C)C 101.8
ΔH = 193.3 - 167.2 = 26.1 kcal/mol